**Tautomeric equilibria, calculated (gas phase, 298.15 K, machine-learned potential, ±1.8 kJ/mol)**

tautomer A: tautomer B; ΔH (A to B) (kJ/mol); ΔG (A to B) (kJ/mol)
C=C(C)CC(O)(OC)C(=N)O: C=C(C)CC(O)(OC)C(N)=O; -57.6; -59.3
COC(O)=CC(O)(C=O)OC: COC(=O)CC(O)(C=O)OC; -90.5; -90.4
C=C(O)C(C)(O)OC: COC(C)(O)C(C)=O; -52.6; -56.2
COC(C)(O)C(=N)O: COC(C)(O)C(N)=O; -54.4; -55.9